**Computed electron affinities of radicals (isolated molecules, 298.15 K, from a machine-learned potential, ±0.02 eV)**

| radical | anion | electron affinity (eV) |
| --- | --- | --- |
| Nc1ccc(C2C[N]2)cc1 | Nc1ccc(C2C[N-]2)cc1 | 1.163 |
| [CH2]C(=O)NCC(N)CCN | [CH2-]C(=O)NCC(N)CCN | 1.636 |
| [NH]c1ccc(C2CN2)cc1 | [NH-]c1ccc(C2CN2)cc1 | 1.707 |
| CC(=O)NCC([NH])CCN | CC(=O)NCC([NH-])CCN | 1.771 |
| CC(=O)N[CH]S(=O)(=O)NCS | CC(=O)N[CH-]S(=O)(=O)NCS | 2.267 |
| O=S(=O)([CH]F)NCCl | O=S(=O)([CH-]F)NCCl | 2.310 |
| [CH2]C(=O)NCS(=O)(=O)NCS | [CH2-]C(=O)NCS(=O)(=O)NCS | 2.715 |
| CC(=O)[N]CC(N)CCN | CC(=O)[N-]CC(N)CCN | 2.807 |
| CC1=C[N]C(NC(=O)Nc2cccc(Cl)c2Cl)=N1 | Cc1c[n-]c(NC(=O)Nc2cccc(Cl)c2Cl)n1 | 2.849 |
| Cc1c[nH]c([N]C(=O)Nc2cccc(Cl)c2Cl)n1 | Cc1c[nH]c([N-]C(=O)Nc2cccc(Cl)c2Cl)n1 | 2.887 |
| N#C[CH]C(=O)c1cccc(C2CC2)c1 | N#C[CH-]C(=O)c1cccc(C2CC2)c1 | 3.008 |
| CC(=O)NCS(=O)(=O)NC[S] | CC(=O)NCS(=O)(=O)NC[S-] | 3.359 |
| Cc1c[nH]c(NC(=O)[N]c2cccc(Cl)c2Cl)n1 | Cc1c[nH]c(NC(=O)[N-]c2cccc(Cl)c2Cl)n1 | 3.492 |
| CC(=O)NCS(=O)(=O)[N]CS | CC(=O)NCS(=O)(=O)[N-]CS | 3.657 |
| CC(=O)[N]CS(=O)(=O)NCS | CC(=O)[N-]CS(=O)(=O)NCS | 3.829 |
| O=S(=O)(CF)[N]CCl | O=S(=O)(CF)[N-]CCl | 3.908 |